# Bond dissociation enthalpies (computed, isolated molecules, 298.15 K, machine-learned potential, ±0.02 eV)

## CC(C)(C)c1cc(Cl)nc(C=O)n1

| bond | radicals formed | bond dissociation enthalpy (eV) |
| --- | --- | --- |
| C-C | [CH3] + C[C](C)c1cc(Cl)nc(C=O)n1 | 3.295 |
| C-C | CC(C)(C)c1cc(Cl)n[c]n1 + [CH]=O | 3.964 |
| C-H | CC(C)(C)c1cc(Cl)nc([C]=O)n1 + [H] | 3.979 |
| C-Cl | CC(C)(C)c1c[c]nc(C=O)n1 + [Cl] | 4.013 |
| C-C | C[C](C)C + O=Cc1n[c]cc(Cl)n1 | 4.289 |
| C-H | [CH2]C(C)(C)c1cc(Cl)nc(C=O)n1 + [H] | 4.446 |
| C-H | CC(C)(C)c1[c]c(Cl)nc(C=O)n1 + [H] | 4.980 |

## CC(C)(C)c1cc(N)nc(CN)n1

| bond | radicals formed | bond dissociation enthalpy (eV) |
| --- | --- | --- |
| C-N | [CH2]c1nc(N)cc(C(C)(C)C)n1 + [NH2] | 3.336 |
| C-C | [CH3] + C[C](C)c1cc(N)nc(CN)n1 | 3.338 |
| C-H | CC(C)(C)c1cc(N)nc([CH]N)n1 + [H] | 3.360 |
| C-C | CC(C)(C)c1cc(N)n[c]n1 + [CH2]N | 4.071 |
| C-C | C[C](C)C + NCc1n[c]cc(N)n1 | 4.194 |
| N-H | CC(C)(C)c1cc(N)nc(C[NH])n1 + [H] | 4.308 |
| N-H | CC(C)(C)c1cc([NH])nc(CN)n1 + [H] | 4.326 |
| C-H | [CH2]C(C)(C)c1cc(N)nc(CN)n1 + [H] | 4.443 |
| C-N | CC(C)(C)c1c[c]nc(CN)n1 + [NH2] | 4.634 |
| C-H | CC(C)(C)c1[c]c(N)nc(CN)n1 + [H] | 4.915 |

## CC(C)(C)c1nc(C2CC2)cc(C(F)(F)F)n1

| bond | radicals formed | bond dissociation enthalpy (eV) |
| --- | --- | --- |
| C-C | [CH3] + C[C](C)c1nc(C2CC2)cc(C(F)(F)F)n1 | 3.280 |
| C-C | C[C](C)C + FC(F)(F)c1cc(C2CC2)n[c]n1 | 4.325 |
| C-H | CC(C)(C)c1nc([C]2CC2)cc(C(F)(F)F)n1 + [H] | 4.426 |
| C-H | [CH2]C(C)(C)c1nc(C2CC2)cc(C(F)(F)F)n1 + [H] | 4.436 |
| C-C | CC(C)(C)c1n[c]cc(C2CC2)n1 + F[C](F)F | 4.444 |
| C-H | CC(C)(C)c1nc(C2[CH]C2)cc(C(F)(F)F)n1 + [H] | 4.791 |
| C-C | CC(C)(C)c1n[c]cc(C(F)(F)F)n1 + [CH]1CC1 | 4.860 |
| C-H | CC(C)(C)c1nc(C2CC2)[c]c(C(F)(F)F)n1 + [H] | 5.015 |
| C-F | CC(C)(C)c1nc([C](F)F)cc(C2CC2)n1 + [F] | 5.131 |

## CC(C)c1cc(Br)nc(C(F)(F)F)n1

| bond | radicals formed | bond dissociation enthalpy (eV) |
| --- | --- | --- |
| C-Br | CC(C)c1c[c]nc(C(F)(F)F)n1 + [Br] | 3.346 |
| C-C | [CH3] + C[CH]c1cc(Br)nc(C(F)(F)F)n1 | 3.363 |
| C-H | C[C](C)c1cc(Br)nc(C(F)(F)F)n1 + [H] | 3.721 |
| C-C | C[CH]C + FC(F)(F)c1n[c]cc(Br)n1 | 4.389 |
| C-H | [CH2]C(C)c1cc(Br)nc(C(F)(F)F)n1 + [H] | 4.450 |
| C-C | CC(C)c1cc(Br)n[c]n1 + F[C](F)F | 4.474 |
| C-H | CC(C)c1[c]c(Br)nc(C(F)(F)F)n1 + [H] | 5.020 |
| C-F | CC(C)c1cc(Br)nc([C](F)F)n1 + [F] | 5.089 |

## CC(C)c1cc(C#N)nc(C(C)C)n1

| bond | radicals formed | bond dissociation enthalpy (eV) |
| --- | --- | --- |
| C-C | [CH3] + C[CH]c1cc(C#N)nc(C(C)C)n1 | 3.365 |
| C-C | C[CH]c1nc(C#N)cc(C(C)C)n1 + [CH3] | 3.386 |
| C-H | C[C](C)c1nc(C#N)cc(C(C)C)n1 + [H] | 3.717 |
| C-H | C[C](C)c1cc(C#N)nc(C(C)C)n1 + [H] | 3.738 |
| C-C | C[CH]C + CC(C)c1n[c]cc(C#N)n1 | 4.302 |
| C-C | CC(C)c1cc(C#N)n[c]n1 + C[CH]C | 4.411 |
| C-H | [CH2]C(C)c1cc(C#N)nc(C(C)C)n1 + [H] | 4.440 |
| C-H | [CH2]C(C)c1nc(C#N)cc(C(C)C)n1 + [H] | 4.445 |
| C-H | CC(C)c1[c]c(C#N)nc(C(C)C)n1 + [H] | 5.010 |
| C-C | CC(C)c1c[c]nc(C(C)C)n1 + [C]#N | 5.376 |

## CC(C)c1cc(C#N)nc(N)n1

| bond | radicals formed | bond dissociation enthalpy (eV) |
| --- | --- | --- |
| C-C | [CH3] + C[CH]c1cc(C#N)nc(N)n1 | 3.376 |
| C-H | C[C](C)c1cc(C#N)nc(N)n1 + [H] | 3.758 |
| C-C | C[CH]C + N#Cc1c[c]nc(N)n1 | 4.303 |
| C-H | [CH2]C(C)c1cc(C#N)nc(N)n1 + [H] | 4.434 |
| N-H | CC(C)c1cc(C#N)nc([NH])n1 + [H] | 4.588 |
| C-N | CC(C)c1cc(C#N)n[c]n1 + [NH2] | 4.885 |
| C-H | CC(C)c1[c]c(C#N)nc(N)n1 + [H] | 5.070 |
| C-C | CC(C)c1c[c]nc(N)n1 + [C]#N | 5.407 |